# Computed bonds broken and formed (gas phase, 298.15 K, bond dissociation enthalpies in kcal/mol, machine-learned potential, ±0.5 kcal/mol)

OC(CF)CC1CC1 + F → FCC(F)CC1CC1 + O: ΔH 0.5 kcal/mol
  broken: C-O in OC(CF)CC1CC1 96.9, F-H in F 136.3
  formed: C-F in FCC(F)CC1CC1 114.1, O-H in O 118.6